# Enthalpies of homolysis, computed (gas phase, 298.15 K, some bonds left out, ±0.02 eV)

## NC(=O)C(N)C(=O)OCS

bond	radicals formed	enthalpy of homolysis (eV)
C-C	N[C]=O + N[CH]C(=O)OCS	2.937
C-S	[CH2]OC(=O)C(N)C(N)=O + sulfanyl radical ([SH])	3.259
C-C	N[CH]C(N)=O + O=[C]OCS	3.293
C-N	NC(=O)[CH]C(=O)OCS + amino radical ([NH2])	3.433
C-H	N[C](C(N)=O)C(=O)OCS + hydrogen atom ([H])	3.621
C-O	NC(=O)C(N)C([O])=O + [CH2]S	3.665
S-H	NC(=O)C(N)C(=O)OC[S] + hydrogen atom ([H])	3.804
C-H	NC(=O)C(N)C(=O)O[CH]S + hydrogen atom ([H])	4.217
C-O	NC(=O)C(N)[C]=O + [O]CS	4.360
N-H	[NH]C(C(N)=O)C(=O)OCS + hydrogen atom ([H])	4.425
C-N	amino radical ([NH2]) + NC([C]=O)C(=O)OCS	4.468
N-H	[NH]C(=O)C(N)C(=O)OCS + hydrogen atom ([H])	5.028

## NC(=O)C(N)C(=O)OCc1ccccc1

bond	radicals formed	enthalpy of homolysis (eV)
C-C	N[C]=O + N[CH]C(=O)OCc1ccccc1	2.986
C-H	N[C](C(N)=O)C(=O)OCc1ccccc1 + hydrogen atom ([H])	3.101
C-C	N[CH]C(N)=O + O=[C]OCc1ccccc1	3.270
C-O	NC(=O)C(N)C([O])=O + benzyl radical ([CH2]c1ccccc1)	3.399
C-N	NC(=O)[CH]C(=O)OCc1ccccc1 + amino radical ([NH2])	3.436
C-H	NC(=O)C(N)C(=O)O[CH]c1ccccc1 + hydrogen atom ([H])	3.792
C-O	NC(=O)C(N)[C]=O + [O]Cc1ccccc1	4.410
N-H	[NH]C(C(N)=O)C(=O)OCc1ccccc1 + hydrogen atom ([H])	4.416
C-N	amino radical ([NH2]) + NC([C]=O)C(=O)OCc1ccccc1	4.426
C-C	[CH2]OC(=O)C(N)C(N)=O + phenyl radical ([c]1ccccc1)	4.465
C-H	NC(=O)C(N)C(=O)OCc1c[c]ccc1 + hydrogen atom ([H])	4.883
C-H	NC(=O)C(N)C(=O)OCc1cc[c]cc1 + hydrogen atom ([H])	4.889
C-H	NC(=O)C(N)C(=O)OCc1[c]cccc1 + hydrogen atom ([H])	4.937
N-H	[NH]C(=O)C(N)C(=O)OCc1ccccc1 + hydrogen atom ([H])	4.948

## NC(=O)COC(=O)C(N)C(=O)O

bond	radicals formed	enthalpy of homolysis (eV)
C-C	N[CH]C(=O)OCC(N)=O + O=[C]O	3.228
C-C	NC(=O)CO[C]=O + N[CH]C(=O)O	3.294
C-H	N[C](C(=O)O)C(=O)OCC(N)=O + hydrogen atom ([H])	3.323
C-N	NC(=O)COC(=O)[CH]C(=O)O + amino radical ([NH2])	3.663
C-C	N[C]=O + [CH2]OC(=O)C(N)C(=O)O	3.929
C-O	[CH2]C(N)=O + NC(C([O])=O)C(=O)O	3.933
C-H	NC(=O)[CH]OC(=O)C(N)C(=O)O + hydrogen atom ([H])	4.334
C-O	NC(=O)C[O] + NC([C]=O)C(=O)O	4.446
C-N	amino radical ([NH2]) + NC(C(=O)O)C(=O)OC[C]=O	4.515
N-H	[NH]C(C(=O)O)C(=O)OCC(N)=O + hydrogen atom ([H])	4.520
C-O	NC(=O)COC(=O)C(N)[C]=O + hydroxyl radical ([OH])	4.920
O-H	NC(=O)COC(=O)C(N)C([O])=O + hydrogen atom ([H])	4.963
N-H	[NH]C(=O)COC(=O)C(N)C(=O)O + hydrogen atom ([H])	5.081

## NC(=O)COC(=O)C(N)C(F)(F)F

bond	radicals formed	enthalpy of homolysis (eV)
C-C	N[CH]C(=O)OCC(N)=O + F[C](F)F	3.331
C-H	N[C](C(=O)OCC(N)=O)C(F)(F)F + hydrogen atom ([H])	3.517
C-C	NC(=O)CO[C]=O + N[CH]C(F)(F)F	3.597
C-C	N[C]=O + [CH2]OC(=O)C(N)C(F)(F)F	3.752
C-N	NC(=O)COC(=O)[CH]C(F)(F)F + amino radical ([NH2])	3.762
C-O	[CH2]C(N)=O + NC(C([O])=O)C(F)(F)F	3.780
C-H	NC(=O)[CH]OC(=O)C(N)C(F)(F)F + hydrogen atom ([H])	4.091
C-O	NC(=O)C[O] + NC([C]=O)C(F)(F)F	4.286
C-N	amino radical ([NH2]) + NC(C(=O)OC[C]=O)C(F)(F)F	4.379
N-H	[NH]C(C(=O)OCC(N)=O)C(F)(F)F + hydrogen atom ([H])	4.502
N-H	[NH]C(=O)COC(=O)C(N)C(F)(F)F + hydrogen atom ([H])	4.950
C-F	NC(=O)COC(=O)C(N)[C](F)F + fluorine atom ([F])	5.524

## NC(=O)COC(=O)C(N)C1CC1

bond	radicals formed	enthalpy of homolysis (eV)
C-N	NC(=O)COC(=O)[CH]C1CC1 + amino radical ([NH2])	3.352
C-H	N[C](C(=O)OCC(N)=O)C1CC1 + hydrogen atom ([H])	3.417
C-C	N[CH]C(=O)OCC(N)=O + [CH]1CC1	3.451
C-C	N[C]=O + [CH2]OC(=O)C(N)C1CC1	3.753
C-C	NC(=O)CO[C]=O + N[CH]C1CC1	3.759
C-H	NC(=O)[CH]OC(=O)C(N)C1CC1 + hydrogen atom ([H])	4.069
C-O	NC(=O)C[O] + NC([C]=O)C1CC1	4.265
C-N	amino radical ([NH2]) + NC(C(=O)OC[C]=O)C1CC1	4.356
N-H	[NH]C(C(=O)OCC(N)=O)C1CC1 + hydrogen atom ([H])	4.396
C-H	NC(=O)COC(=O)C(N)[C]1CC1 + hydrogen atom ([H])	4.677
C-H	NC(=O)COC(=O)C(N)C1[CH]C1 + hydrogen atom ([H])	4.731
N-H	[NH]C(=O)COC(=O)C(N)C1CC1 + hydrogen atom ([H])	4.933

## NC(=O)COC(=O)C(N)CO

bond	radicals formed	enthalpy of homolysis (eV)
C-C	N[CH]C(=O)OCC(N)=O + [CH2]O	3.146
C-H	N[C](CO)C(=O)OCC(N)=O + hydrogen atom ([H])	3.640
C-N	NC(=O)COC(=O)[CH]CO + amino radical ([NH2])	3.734
C-C	N[C]=O + [CH2]OC(=O)C(N)CO	3.869
C-C	NC(=O)CO[C]=O + N[CH]CO	3.972
C-H	NC(=O)COC(=O)C(N)[CH]O + hydrogen atom ([H])	4.195
C-H	NC(=O)[CH]OC(=O)C(N)CO + hydrogen atom ([H])	4.274
C-O	[CH2]C(N)C(=O)OCC(N)=O + hydroxyl radical ([OH])	4.332
C-O	NC(=O)C[O] + NC([C]=O)CO	4.400
N-H	[NH]C(CO)C(=O)OCC(N)=O + hydrogen atom ([H])	4.451
C-N	amino radical ([NH2]) + NC(CO)C(=O)OC[C]=O	4.483
O-H	NC(=O)COC(=O)C(N)C[O] + hydrogen atom ([H])	4.731
N-H	[NH]C(=O)COC(=O)C(N)CO + hydrogen atom ([H])	4.997